# Bonds broken and formed, calculated (gas phase, 298.15 K, bond dissociation enthalpies in kcal/mol, ±0.6 kcal/mol)

N#Cc1cccc(CCCO)c1 + O (water) -> OCCO (ethylene glycol) + Cc1cccc(C#N)c1: ΔH 11.8 kcal/mol
  broken: C-C in N#Cc1cccc(CCCO)c1 79.0, O-H in O (water) 118.6
  formed: C-O in OCCO (ethylene glycol) 95.7, C-H in Cc1cccc(C#N)c1 90.1

N#Cc1cccc(CC[N+](=O)[O-])c1 + C (methane) -> CCCc1cccc(C#N)c1 + O=[NH+][O-]: ΔH 5.9 kcal/mol
  broken: C-N in N#Cc1cccc(CC[N+](=O)[O-])c1 61.8, C-H in C (methane) 104.7
  formed: C-C in CCCc1cccc(C#N)c1 90.2, N-H in O=[NH+][O-] 70.4